# Reaction energies (computed, gas phase, 298.15 K, machine-learned potential, ±3 kJ/mol)

reaction: type | heat of reaction (kJ/mol)
CS(=O)(=O)CN=Cc1ccc([N+](=O)[O-])cc1 + [H][H] (hydrogen) → CS(=O)(=O)CNCc1ccc([N+](=O)[O-])cc1: hydrogenation of the C=N bond | -84
O=C(CO)CCCO → O=CC(=O)CCCO + [H][H] (hydrogen): loss of hydrogen from the alcohol | 99
CS(=O)(=O)c1cocc1CN + ClCl (chlorine) → CS(=O)(=O)c1c(CN)coc1Cl + Cl (hydrogen chloride): chlorination of the aromatic ring | -101
CC(=O)OCC=CCN + Cl (hydrogen chloride) → CC(=O)OCCC(Cl)CN: addition of hydrogen chloride to the C=C bond | -75